**Geometry (calculated, isolated molecules, Å, at the energy minimum)**

**CC(C)c1cc(-c2ccccc2)ccn1, C14H15N**

Rotational constants (GHz): 1.500, 0.298, 0.269

30
C14H15N
H 3.0811 -0.4098 -1.8204
C 0.1930 3.4930 -1.7926
C -0.6392 -1.9470 0.5006
H 0.9930 -3.1962 1.1213
H -0.6250 2.9967 -2.3148
C 1.5217 3.6296 0.3351
N 1.8590 1.1082 -1.1750
H -2.4750 -0.9454 0.0144
C -2.0297 -1.8154 0.4775
H -0.9846 0.7595 0.5767
C 0.2256 -0.8975 -0.0765
C 1.3998 -1.2138 -0.7579
H 2.4585 3.5311 -0.2113
H 1.2795 4.6883 0.4249
H 1.0970 3.3789 -2.3892
C -2.2791 -3.9375 1.5908
H -0.0423 4.5543 -1.7148
H -3.9179 -2.6921 0.9812
C -0.8960 -4.0774 1.6207
C -0.0825 -3.0907 1.0780
C 2.1691 -0.1844 -1.2816
H 1.7013 -2.2419 -0.8993
H -0.4498 -4.9528 2.0708
C 0.4108 2.8912 -0.4065
H -0.5152 2.9811 0.1665
H -2.9121 -4.7060 2.0108
C -2.8436 -2.8039 1.0164
H 1.6666 3.2239 1.3361
C -0.0984 0.4540 0.0367
C 0.7343 1.4219 -0.5189

**CC(C)c1cc(C(=O)O)ccn1, C9H11NO2**

Rotational constants (GHz): 1.984, 0.528, 0.458

23
C9H11NO2
C 0.4783 0.9665 2.6424
H 0.7381 1.9198 2.1828
N 1.1575 -0.7922 0.3534
H -1.4265 0.8015 1.6687
C -0.6861 0.7240 -3.1833
H 1.3904 0.3826 2.7567
C -0.9056 -1.1231 2.4617
C -0.5804 0.4415 -0.7284
H -1.3276 -0.9384 3.4491
H 2.5905 -1.6339 -0.8513
O -1.6965 1.3780 -3.1692
H -1.4837 1.0312 -0.6641
C 1.1435 -0.5811 -2.0392
C 1.6858 -1.0397 -0.8448
H -0.5476 0.8043 -5.0379
C -0.5264 0.1948 1.7905
O -0.0363 0.4098 -4.3205
H -0.0206 -1.7479 2.5727
H 0.0645 1.1632 3.6309
C 0.0364 -0.0600 0.4147
H 1.6101 -0.8071 -2.9850
H -1.6394 -1.6716 1.8717
C -0.0184 0.1779 -1.9716